Conformers (calculated, isolated molecules, atoms numbered as in the SMILES, hydrogens last, machine-learned potential, ±0.4 kJ/mol)

CC(=O)Oc1ccc(C2CC2)nc1:

conformer: shape, relative energy (kJ/mol)
- 1: C1-C2-O4-C5 179°; C2-O4-C5-C6 57°; C7-C8-C9-C10 147°, 0.00
- 2: C1-C2-O4-C5 179°; C2-O4-C5-C6 -120°; C7-C8-C9-C10 -37°, 9.03
- 3: C1-C2-O4-C5 -1°; C2-O4-C5-C6 97°; C7-C8-C9-C10 144°, 17.84
- 4: C1-C2-O4-C5 2°; C2-O4-C5-C6 -95°; C7-C8-C9-C10 -35°, 25.11

C=CCOC/C=C/c1ccc(Cl)cc1:

- 1: C1-C2-C3-O4 -1°; C2-C3-O4-C5 177°; C3-O4-C5-C6 68°; O4-C5-C6-C7 -124°; C6-C7-C8-C9 -7°, 0.00
- 2: C1-C2-C3-O4 1°; C2-C3-O4-C5 -179°; C3-O4-C5-C6 -69°; O4-C5-C6-C7 123°; C6-C7-C8-C9 -15°, 0.00
- 3: C1-C2-C3-O4 126°; C2-C3-O4-C5 -68°; C3-O4-C5-C6 -178°; O4-C5-C6-C7 1°; C6-C7-C8-C9 15°, 0.08
- 4: C1-C2-C3-O4 5°; C2-C3-O4-C5 -165°; C3-O4-C5-C6 82°; O4-C5-C6-C7 7°; C6-C7-C8-C9 -11°, 0.75
- 5: C1-C2-C3-O4 -125°; C2-C3-O4-C5 -176°; C3-O4-C5-C6 -177°; O4-C5-C6-C7 2°; C6-C7-C8-C9 -168°, 1.16

N[C@H](O)Cc1ncno1:

- 1: H10-N1-C2-O3 -62°; N1-C2-O3-H13 178°; N1-C2-C4-C5 -178°; C2-C4-C5-N6 -17°; hydrogen bond O3-H···N6 2.09 Å, 0.00
- 2: H10-N1-C2-O3 -60°; N1-C2-O3-H13 -65°; N1-C2-C4-C5 64°; C2-C4-C5-N6 20°; hydrogen bond O3-H···N6 2.18 Å, 0.75
- 3: H10-N1-C2-O3 -174°; N1-C2-O3-H13 -68°; N1-C2-C4-C5 57°; C2-C4-C5-N6 54°; hydrogen bond O3-H···N6 2.12 Å, 7.40
- 4: H10-N1-C2-O3 68°; N1-C2-O3-H13 42°; N1-C2-C4-C5 -67°; C2-C4-C5-N6 62°, 10.78
- 5: H10-N1-C2-O3 -51°; N1-C2-O3-H13 -70°; N1-C2-C4-C5 59°; C2-C4-C5-N6 -119°, 11.88

C=C[C@H]1C(=O)NC(=O)[C@H]1C(=C)C:

- 1: C1-C2-C3-C4 122°; C7-C9-C10-C11 -134°, 0.00
- 2: C1-C2-C3-C4 -163°; C7-C9-C10-C11 -118°, 1.13
- 3: C1-C2-C3-C4 8°; C7-C9-C10-C11 16°, 4.47
- 4: C1-C2-C3-C4 29°; C7-C9-C10-C11 89°, 6.53
- 5: C1-C2-C3-C4 -87°; C7-C9-C10-C11 -4°, 8.90

Cc1ccc(NC(=S)Nc2ccc(Cl)cc2)cc1:

- 1: C4-C5-N6-C7 57°; C5-N6-C7-S8 179°; N6-C7-N9-C10 180°; C7-N9-C10-C11 -141°, 0.00
- 2: C4-C5-N6-C7 152°; C5-N6-C7-S8 152°; N6-C7-N9-C10 -27°; C7-N9-C10-C11 -27°, 0.28
- 3: C4-C5-N6-C7 153°; C5-N6-C7-S8 153°; N6-C7-N9-C10 -28°; C7-N9-C10-C11 155°, 0.34
- 4: C4-C5-N6-C7 146°; C5-N6-C7-S8 -2°; N6-C7-N9-C10 4°; C7-N9-C10-C11 -57°, 3.82
- 5: C4-C5-N6-C7 -130°; C5-N6-C7-S8 1°; N6-C7-N9-C10 -179°; C7-N9-C10-C11 -133°, 15.61

O[C@H]1O[C@H]1[C@H]1CO1:

- 1: H8-O1-C2-O3 -49°; O3-C4-C5-C6 -22°; hydrogen bond O1-H···O7 1.90 Å, 0.00
- 2: H8-O1-C2-O3 -41°; O3-C4-C5-C6 116°, 21.48